Calculated conformers (isolated molecules, atoms numbered as in the SMILES, hydrogens last, from a machine-learned potential, ±0.4 kJ/mol)

S=CC[C@H]1CO1

conformer,shape,energy above the lowest (kJ/mol)
1,S1-C2-C3-C4 -119°; C2-C3-C4-C5 -141°,0.00
2,S1-C2-C3-C4 129°; C2-C3-C4-C5 -26°,1.24
3,S1-C2-C3-C4 109°; C2-C3-C4-C5 88°,2.56
4,S1-C2-C3-C4 129°; C2-C3-C4-C5 -145°,3.79
5,S1-C2-C3-C4 -108°; C2-C3-C4-C5 -12°,7.66

CS(=O)(=O)Cc1cccc(-c2ccccc2)c1

conformer,shape,energy above the lowest (kJ/mol)
1,C1-S2-C5-C6 56°; S2-C5-C6-C7 -110°; C9-C10-C11-C12 -38°,0.00
2,C1-S2-C5-C6 54°; S2-C5-C6-C7 69°; C9-C10-C11-C12 -39°,1.53
3,C1-S2-C5-C6 -56°; S2-C5-C6-C7 -72°; C9-C10-C11-C12 -39°,1.98
4,C1-S2-C5-C6 -55°; S2-C5-C6-C7 109°; C9-C10-C11-C12 142°,2.40
5,C1-S2-C5-C6 -179°; S2-C5-C6-C7 -94°; C9-C10-C11-C12 140°,6.22

C=C/C=C(/CO)c1cscn1

conformer,shape,energy above the lowest (kJ/mol)
1,C1-C2-C3-C4 174°; C3-C4-C5-O6 -108°; C4-C5-O6-H18 -57°; C3-C4-C7-C8 -37°; hydrogen bond O6-H···N11 2.09 Å,0.00
2,C1-C2-C3-C4 -173°; C3-C4-C5-O6 -134°; C4-C5-O6-H18 -71°; C3-C4-C7-C8 32°; hydrogen bond O6-H···N11 2.26 Å,3.55
3,C1-C2-C3-C4 180°; C3-C4-C5-O6 113°; C4-C5-O6-H18 -55°; C3-C4-C7-C8 -167°,3.95
4,C1-C2-C3-C4 -175°; C3-C4-C5-O6 -7°; C4-C5-O6-H18 -69°; C3-C4-C7-C8 41°,9.93